**Calculated conformers (isolated molecules, atoms numbered as in the SMILES, hydrogens last, ±0.4 kJ/mol)**

Cc1cc(Cl)ccc1C(S(N)(=O)=O)S(N)(=O)=O

{"conformer": "1", "shape": "C7-C8-C9-S10 43°; C8-C9-S10-N11 165°; C9-S10-N11-H25 55°; C8-C9-S14-N15 58°; C9-S14-N15-H27 -71°; hydrogen bond N11-H···O17 2.11 Å; hydrogen bond N15-H···O13 2.22 Å", "energy_above_the_lowest_kj_per_mol": 0.0}
{"conformer": "2", "shape": "C7-C8-C9-S10 -43°; C8-C9-S10-N11 -161°; C9-S10-N11-H25 147°; C8-C9-S14-N15 -56°; C9-S14-N15-H27 71°; hydrogen bond N11-H···O17 2.25 Å; hydrogen bond N15-H···O13 2.22 Å", "energy_above_the_lowest_kj_per_mol": 4.6}
{"conformer": "3", "shape": "C7-C8-C9-S10 -82°; C8-C9-S10-N11 55°; C9-S10-N11-H25 -121°; C8-C9-S14-N15 159°; C9-S14-N15-H27 -147°; hydrogen bond N15-H···O12 2.27 Å", "energy_above_the_lowest_kj_per_mol": 13.5}
{"conformer": "4", "shape": "C7-C8-C9-S10 65°; C8-C9-S10-N11 70°; C9-S10-N11-H25 -113°; C8-C9-S14-N15 -163°; C9-S14-N15-H27 -85°", "energy_above_the_lowest_kj_per_mol": 24.2}
{"conformer": "5", "shape": "C7-C8-C9-S10 50°; C8-C9-S10-N11 43°; C9-S10-N11-H25 133°; C8-C9-S14-N15 58°; C9-S14-N15-H27 -125°", "energy_above_the_lowest_kj_per_mol": 28.0}

O=CN[C@@H](CC(=O)O)C(=O)O

{"conformer": "1", "shape": "O1-C2-N3-C4 -5°; C2-N3-C4-C5 121°; N3-C4-C5-C6 63°; C4-C5-C6-O7 -7°; C5-C6-O8-H17 180°", "energy_above_the_lowest_kj_per_mol": 0.0}
{"conformer": "2", "shape": "O1-C2-N3-C4 -3°; C2-N3-C4-C5 67°; N3-C4-C5-C6 -124°; C4-C5-C6-O7 -122°; C5-C6-O8-H17 4°; hydrogen bond O8-H···O1 1.76 Å", "energy_above_the_lowest_kj_per_mol": 8.8}
{"conformer": "3", "shape": "O1-C2-N3-C4 5°; C2-N3-C4-C5 -72°; N3-C4-C5-C6 -161°; C4-C5-C6-O7 25°; C5-C6-O8-H17 -179°", "energy_above_the_lowest_kj_per_mol": 11.6}
{"conformer": "4", "shape": "O1-C2-N3-C4 -9°; C2-N3-C4-C5 163°; N3-C4-C5-C6 70°; C4-C5-C6-O7 112°; C5-C6-O8-H17 177°", "energy_above_the_lowest_kj_per_mol": 13.1}
{"conformer": "5", "shape": "O1-C2-N3-C4 170°; C2-N3-C4-C5 131°; N3-C4-C5-C6 65°; C4-C5-C6-O7 1°; C5-C6-O8-H17 180°", "energy_above_the_lowest_kj_per_mol": 15.8}